## Conformers, computed (isolated molecules, atoms numbered as in the SMILES, hydrogens last, ±0.4 kJ/mol)

### CC(=O)N([C@H]1C[C@H](S)[C@H]1C(F)F)[C@H](C)[C@H]1CCNCOCC1

{"conformer": "1", "shape": "C1-C2-N4-C5 -175°; C2-N4-C5-C6 -54°; C6-C7-S8-H30 -176°; C7-C9-C10-F11 172°; C2-N4-C13-C14 -102°", "relative_energy_kj_per_mol": 0.0}
{"conformer": "2", "shape": "C1-C2-N4-C5 -179°; C2-N4-C5-C6 -51°; C6-C7-S8-H30 -177°; C7-C9-C10-F11 171°; C2-N4-C13-C14 -113°", "relative_energy_kj_per_mol": 5.4}
{"conformer": "3", "shape": "C1-C2-N4-C5 169°; C2-N4-C5-C6 -44°; C6-C7-S8-H30 74°; C7-C9-C10-F11 -67°; C2-N4-C13-C14 77°", "relative_energy_kj_per_mol": 8.3}
{"conformer": "4", "shape": "C1-C2-N4-C5 4°; C2-N4-C5-C6 158°; C6-C7-S8-H30 -176°; C7-C9-C10-F11 -60°; C2-N4-C13-C14 63°", "relative_energy_kj_per_mol": 9.8}
{"conformer": "5", "shape": "C1-C2-N4-C5 -176°; C2-N4-C5-C6 176°; C6-C7-S8-H30 -56°; C7-C9-C10-F11 -66°; C2-N4-C13-C14 -113°", "relative_energy_kj_per_mol": 11.4}

### C[C@]1(N(C(=O)c2occc2S(C)(=O)=O)C(F)(F)F)NCC[C@H](Br)S1

{"conformer": "1", "shape": "C1-C2-N3-C4 169°; C2-N3-C4-O5 29°; N3-C4-C6-O7 23°; C9-C10-S11-C12 111°; C2-N3-C15-F16 -43°; C1 on C2 axial; N3 on C2 equatorial; Br23 on C22 axial; hydrogen bond N19-H···O5 2.07 Å", "relative_energy_kj_per_mol": 0.0}
{"conformer": "2", "shape": "C1-C2-N3-C4 -126°; C2-N3-C4-O5 137°; N3-C4-C6-O7 -46°; C9-C10-S11-C12 -114°; C2-N3-C15-F16 40°; C1 on C2 axial; N3 on C2 equatorial; Br23 on C22 axial; hydrogen bond N19-H···O14 2.26 Å", "relative_energy_kj_per_mol": 3.8}
{"conformer": "3", "shape": "C1-C2-N3-C4 -58°; C2-N3-C4-O5 -24°; N3-C4-C6-O7 -42°; C9-C10-S11-C12 -106°; C2-N3-C15-F16 51°; C1 on C2 equatorial; N3 on C2 axial; Br23 on C22 equatorial; hydrogen bond N19-H···O5 2.06 Å", "relative_energy_kj_per_mol": 3.8}
{"conformer": "4", "shape": "C1-C2-N3-C4 -81°; C2-N3-C4-O5 16°; N3-C4-C6-O7 38°; C9-C10-S11-C12 109°; C2-N3-C15-F16 -30°; hydrogen bond N19-H···O5 2.09 Å", "relative_energy_kj_per_mol": 9.3}
{"conformer": "5", "shape": "C1-C2-N3-C4 -173°; C2-N3-C4-O5 -91°; N3-C4-C6-O7 -166°; C9-C10-S11-C12 -115°; C2-N3-C15-F16 171°; C1 on C2 axial; N3 on C2 equatorial; Br23 on C22 axial; hydrogen bond N19-H···O14 2.01 Å", "relative_energy_kj_per_mol": 12.1}

### C[C@]1(N(C(=O)c2occc2S(C)(=O)=O)C(F)(F)F)NCC[C@@H](Br)S1

{"conformer": "1", "shape": "C1-C2-N3-C4 55°; C2-N3-C4-O5 21°; N3-C4-C6-O7 30°; C9-C10-S11-C12 111°; C2-N3-C15-F16 -42°", "relative_energy_kj_per_mol": 0.0}
{"conformer": "2", "shape": "C1-C2-N3-C4 -152°; C2-N3-C4-O5 -31°; N3-C4-C6-O7 -16°; C9-C10-S11-C12 132°; C2-N3-C15-F16 -81°; C1 on C2 axial; N3 on C2 equatorial; Br23 on C22 equatorial; hydrogen bond N19-H···O5 1.97 Å", "relative_energy_kj_per_mol": 2.4}
{"conformer": "3", "shape": "C1-C2-N3-C4 -34°; C2-N3-C4-O5 -26°; N3-C4-C6-O7 -27°; C9-C10-S11-C12 -112°; C2-N3-C15-F16 -85°; C1 on C2 axial; N3 on C2 equatorial; Br23 on C22 equatorial", "relative_energy_kj_per_mol": 5.0}
{"conformer": "4", "shape": "C1-C2-N3-C4 -72°; C2-N3-C4-O5 26°; N3-C4-C6-O7 26°; C9-C10-S11-C12 112°; C2-N3-C15-F16 -152°", "relative_energy_kj_per_mol": 6.0}
{"conformer": "5", "shape": "C1-C2-N3-C4 126°; C2-N3-C4-O5 -124°; N3-C4-C6-O7 17°; C9-C10-S11-C12 -128°; C2-N3-C15-F16 -43°; C1 on C2 axial; N3 on C2 equatorial; Br23 on C22 equatorial", "relative_energy_kj_per_mol": 7.7}

### C[Si](C)(C)/C=C/C=C/N

{"conformer": "1", "shape": "C1-Si2-C5-C6 -59°; C5-C6-C7-C8 180°; C7-C8-N9-H23 -152°", "relative_energy_kj_per_mol": 0.0}
{"conformer": "2", "shape": "C1-Si2-C5-C6 -124°; C5-C6-C7-C8 27°; C7-C8-N9-H23 -148°", "relative_energy_kj_per_mol": 8.0}

### C[Si](C)(C)/C=C/C=C\N

{"conformer": "1", "shape": "C1-Si2-C5-C6 -2°; C5-C6-C7-C8 -179°; C7-C8-N9-H23 21°", "relative_energy_kj_per_mol": 0.0}
{"conformer": "2", "shape": "C1-Si2-C5-C6 121°; C5-C6-C7-C8 29°; C7-C8-N9-H23 20°", "relative_energy_kj_per_mol": 4.7}
{"conformer": "3", "shape": "C1-Si2-C5-C6 -1°; C5-C6-C7-C8 -31°; C7-C8-N9-H23 15°", "relative_energy_kj_per_mol": 11.3}

### COC[C@H]1C=CC2=CC=C[C@H]21

{"conformer": "1", "shape": "C1-O2-C3-C4 -179°; O2-C3-C4-C5 63°", "relative_energy_kj_per_mol": 0.0}
{"conformer": "2", "shape": "C1-O2-C3-C4 175°; O2-C3-C4-C5 172°", "relative_energy_kj_per_mol": 0.2}
{"conformer": "3", "shape": "C1-O2-C3-C4 74°; O2-C3-C4-C5 58°", "relative_energy_kj_per_mol": 6.0}
{"conformer": "4", "shape": "C1-O2-C3-C4 -82°; O2-C3-C4-C5 175°", "relative_energy_kj_per_mol": 6.5}